Calculated bonds broken and formed (isolated molecules, 298.15 K, bond dissociation enthalpies in kcal/mol, from a machine-learned potential, ±0.6 kcal/mol)

CC(=O)ON1CCC(C(F)(F)F)CC1 + N (ammonia) -> CC(=O)ON1CCC(N)CC1 + FC(F)F (fluoroform); broken C-C in CC(=O)ON1CCC(C(F)(F)F)CC1 99.9, N-H in N (ammonia) 107.2; formed C-N in CC(=O)ON1CCC(N)CC1 86.0, C-H in FC(F)F (fluoroform) 106.6; ΔH 207.1 - 192.6 = 14.5 kcal/mol